Electron affinities of radicals, calculated (gas phase, 298.15 K, ±0.5 kcal/mol)

radical                anion                   electron affinity (kcal/mol)
[NH]CC1CCC(=O)C(Br)C1  [NH-]CC1CCC(=O)C(Br)C1  28.8
NCC1C[CH]C(=O)C(Br)C1  NCC1C[CH-]C(=O)C(Br)C1  46.5
NCC1CCC(=O)[C](Br)C1   NCC1CCC(=O)[C-](Br)C1   47.6